Reaction enthalpies from bond strengths (calculated, gas phase, 298.15 K, bond dissociation enthalpies in kJ/mol, ±2 kJ/mol)

O=C(O)C(O)Cc1ccco1 + ClCl (chlorine) → O=C(O)C(O)Cc1occc1Cl + Cl (hydrogen chloride): ΔH -110.7 kJ/mol
  broken: C-H in O=C(O)C(O)Cc1ccco1 503.3, Cl-Cl in ClCl (chlorine) 242.0
  formed: C-Cl in O=C(O)C(O)Cc1occc1Cl 424.9, H-Cl in Cl (hydrogen chloride) 431.1